**Bond strengths of C#CCCc1cccc(C(N)=O)c1, calculated (gas phase, 298.15 K, machine-learned potential, ±0.6 kcal/mol)**

{"bond": "C-H", "radicals_formed": "[C]#CCCc1cccc(C(N)=O)c1 + hydrogen atom, [H]", "bond_dissociation_enthalpy_kcal_per_mol": 132.8}
{"bond": "C-C", "radicals_formed": "[C]#C + [CH2]Cc1cccc(C(N)=O)c1", "bond_dissociation_enthalpy_kcal_per_mol": 125.9}
{"bond": "C-H", "radicals_formed": "C#CCCc1c[c]cc(C(N)=O)c1 + hydrogen atom, [H]", "bond_dissociation_enthalpy_kcal_per_mol": 112.8}
{"bond": "C-H", "radicals_formed": "C#CCCc1[c]ccc(C(N)=O)c1 + hydrogen atom, [H]", "bond_dissociation_enthalpy_kcal_per_mol": 112.6}
{"bond": "C-H", "radicals_formed": "C#CCCc1cc[c]c(C(N)=O)c1 + hydrogen atom, [H]", "bond_dissociation_enthalpy_kcal_per_mol": 111.2}
{"bond": "N-H", "radicals_formed": "C#CCCc1cccc(C([NH])=O)c1 + hydrogen atom, [H]", "bond_dissociation_enthalpy_kcal_per_mol": 110.7}
{"bond": "C-H", "radicals_formed": "C#CCCc1[c]c(C(N)=O)ccc1 + hydrogen atom, [H]", "bond_dissociation_enthalpy_kcal_per_mol": 110.5}
{"bond": "C-C", "radicals_formed": "C#CC[CH2] + NC(=O)c1c[c]ccc1", "bond_dissociation_enthalpy_kcal_per_mol": 104.3}
{"bond": "C-C", "radicals_formed": "C#CCCc1c[c]ccc1 + N[C]=O", "bond_dissociation_enthalpy_kcal_per_mol": 100.8}
{"bond": "C-N", "radicals_formed": "C#CCCc1cccc([C]=O)c1 + amino radical, [NH2]", "bond_dissociation_enthalpy_kcal_per_mol": 98.2}
{"bond": "C-H", "radicals_formed": "C#C[CH]Cc1cccc(C(N)=O)c1 + hydrogen atom, [H]", "bond_dissociation_enthalpy_kcal_per_mol": 89.4}
{"bond": "C-H", "radicals_formed": "C#CC[CH]c1cccc(C(N)=O)c1 + hydrogen atom, [H]", "bond_dissociation_enthalpy_kcal_per_mol": 89.3}
{"bond": "C-C", "radicals_formed": "C#C[CH2] + [CH2]c1cccc(C(N)=O)c1", "bond_dissociation_enthalpy_kcal_per_mol": 67.2}